Enthalpies of isomers (computed, gas phase, 298.15 K):

C14H23NO4S (±4 kJ/mol):

isomer	relative enthalpy (kJ/mol)
COC(=O)[C@]1(C)CCCC[C@]1(/C=N/C1CC1)S(C)(=O)=O	86
O=C(O)[C@H]1C[C@]2(S)C[C@H](O[C@@H]3CCC[C@H](O)CC3)N[C@H]12	0

C6H15N2P (±0.8 kJ/mol):

isomer	relative enthalpy (kJ/mol)
CP(C)[C@H]1CCN[C@@H]1N	0
CP(C)[C@H]1CCN[C@H]1N	6

C5H6FNO (±0.8 kJ/mol):

isomer	relative enthalpy (kJ/mol)
C=C(F)/C=C\C(N)=O	26
C=C(F)/C=C/C(N)=O	0

C8H11NO3 (±2 kJ/mol):

isomer	relative enthalpy (kJ/mol)
C#CCCC(=O)N(C)CC(=O)O	178
CCOCOc1cc(O)ccn1	127
CC(=O)OC[C@H](CC#N)CC=O	89
CC(=O)[C@H]1CC(=O)N(C(C)=O)C1	0
C#CCCNC(=O)CCC(=O)O	138
C#CCN(C)C(=O)COC(C)=O	228